**Calculated bonds broken and formed (gas phase, 298.15 K, bond dissociation enthalpies in kcal/mol, ±0.5 kcal/mol)**

NCCOC(=O)CBr + O -> O=C(CBr)OCCO + N: ΔH 2.7 kcal/mol
  broken: C-N in NCCOC(=O)CBr 87.3, O-H in O 118.6
  formed: C-O in O=C(CBr)OCCO 96.0, N-H in N 107.2

NCCOC(=O)CC(N)=O + BrBr -> NCBr + NC(=O)CC(=O)OCBr: ΔH -5.2 kcal/mol
  broken: C-C in NCCOC(=O)CC(N)=O 84.8, Br-Br in BrBr 46.0
  formed: C-Br in NCBr 68.1, C-Br in NC(=O)CC(=O)OCBr 67.9

NCCOC(=O)CC=O + [H][H] -> C=O + CC(=O)OCCN: ΔH -3.8 kcal/mol
  broken: C-C in NCCOC(=O)CC=O 78.7, H-H in [H][H] 104.1
  formed: C-H in C=O 88.1, C-H in CC(=O)OCCN 98.5

NCCOC(=O)CCN + S -> NCCS + NCCC(=O)O: ΔH -4.2 kcal/mol
  broken: C-O in NCCOC(=O)CCN 91.1, S-H in S 90.9
  formed: C-S in NCCS 75.9, O-H in NCCC(=O)O 110.3